Calculated bond strengths of C#CN1CCC(OC)CC1 (gas phase, 298.15 K, ±2 kJ/mol):

| bond | radicals formed | bond dissociation enthalpy (kJ/mol) |
| --- | --- | --- |
| C-N | [C]#C + COC1CC[N]CC1 | 481.1 |
| C-O | C#CN1CC[CH]CC1 + C[O] (methoxy radical) | 362.3 |
| C-O | C#CN1CCC([O])CC1 + [CH3] (methyl radical) | 352.1 |
| C-H | [C]#CN1CCC(OC)CC1 + [H] (hydrogen atom) | 470.1 |
| C-H | C#CN1[CH]CC(OC)CC1 + [H] (hydrogen atom) | 390.9 |
| C-H | C#CN1C[CH]C(OC)CC1 + [H] (hydrogen atom) | 424.2 |
| C-H | C#CN1CC[C](OC)CC1 + [H] (hydrogen atom) | 398.4 |
| C-H | C#CN1CCC(O[CH2])CC1 + [H] (hydrogen atom) | 399.4 |